## Calculated conformers of CC(=O)[C@H]1CCC[C@H](C#N)C1 (gas phase, atoms numbered as in the SMILES, hydrogens last, machine-learned potential, ±0.4 kJ/mol)

conformer: shape | energy above the lowest (kJ/mol)
1: C1-C2-C4-C5 84°; C2 on C4 equatorial; C9 on C8 axial | 0.00
2: C1-C2-C4-C5 54°; C2 on C4 axial; C9 on C8 equatorial | 2.89
3: C1-C2-C4-C5 -176°; C2 on C4 axial; C9 on C8 equatorial | 5.79
4: C1-C2-C4-C5 -38°; C2 on C4 equatorial; C9 on C8 axial | 9.41
5: C1-C2-C4-C5 75° | 25.23